Calculated conformers (gas phase, atoms numbered as in the SMILES, hydrogens last, ±0.4 kJ/mol):

O=C(O)[C@H]1CNC[C@H]2CCN[C@@H]21

{"conformer": "1", "shape": "O1-C2-O3-H13 -177°; O1-C2-C4-C5 30°; C2 on C4 equatorial; C9 on C8 equatorial; N11 on C12 equatorial; hydrogen bond O3-H···N11 1.84 Å", "energy_above_the_lowest_kj_per_mol": 0.00}
{"conformer": "2", "shape": "O1-C2-O3-H13 0°; O1-C2-C4-C5 -110°; C2 on C4 equatorial; C9 on C8 equatorial; N11 on C12 equatorial", "energy_above_the_lowest_kj_per_mol": 1.85}
{"conformer": "3", "shape": "O1-C2-O3-H13 -179°; O1-C2-C4-C5 32°; C2 on C4 equatorial; C9 on C8 equatorial; N11 on C12 equatorial; hydrogen bond O3-H···N11 1.85 Å", "energy_above_the_lowest_kj_per_mol": 3.66}
{"conformer": "4", "shape": "O1-C2-O3-H13 -174°; O1-C2-C4-C5 5°; C2 on C4 equatorial; C9 on C8 equatorial; N11 on C12 equatorial; hydrogen bond O3-H···N11 1.95 Å", "energy_above_the_lowest_kj_per_mol": 5.14}
{"conformer": "5", "shape": "O1-C2-O3-H13 0°; O1-C2-C4-C5 73°; C2 on C4 equatorial; C9 on C8 equatorial; N11 on C12 equatorial", "energy_above_the_lowest_kj_per_mol": 7.22}

O=C(O)[C@H]1CNC[C@@H]2CCN[C@H]21

{"conformer": "1", "shape": "O1-C2-O3-H13 -171°; O1-C2-C4-C5 20°; C2 on C4 axial; C9 on C8 equatorial; N11 on C12 equatorial; hydrogen bond O3-H···N11 1.75 Å", "energy_above_the_lowest_kj_per_mol": 0.00}
{"conformer": "2", "shape": "O1-C2-O3-H13 -3°; O1-C2-C4-C5 -41°; C2 on C4 axial; C9 on C8 equatorial; N11 on C12 equatorial", "energy_above_the_lowest_kj_per_mol": 16.16}
{"conformer": "3", "shape": "O1-C2-O3-H13 -1°; O1-C2-C4-C5 -116°; C2 on C4 axial; C9 on C8 equatorial; N11 on C12 equatorial; hydrogen bond N11-H···O1 2.29 Å", "energy_above_the_lowest_kj_per_mol": 17.87}
{"conformer": "4", "shape": "O1-C2-O3-H13 2°; O1-C2-C4-C5 130°; C2 on C4 axial; C9 on C8 equatorial; N11 on C12 equatorial", "energy_above_the_lowest_kj_per_mol": 23.55}
{"conformer": "5", "shape": "O1-C2-O3-H13 -178°; O1-C2-C4-C5 -13°; C2 on C4 axial; C9 on C8 equatorial; N11 on C12 equatorial", "energy_above_the_lowest_kj_per_mol": 28.63}

NC[C@H]1CCC[C@H](O)N1

{"conformer": "1", "shape": "H10-N1-C2-C3 94°; N1-C2-C3-C4 -174°; C6-C7-O8-H22 178°; C2 on C3 equatorial; O8 on C7 axial", "energy_above_the_lowest_kj_per_mol": 0.00}
{"conformer": "2", "shape": "H10-N1-C2-C3 -46°; N1-C2-C3-C4 -60°; C6-C7-O8-H22 173°; C2 on C3 equatorial; O8 on C7 axial", "energy_above_the_lowest_kj_per_mol": 1.40}
{"conformer": "3", "shape": "H10-N1-C2-C3 -173°; N1-C2-C3-C4 -58°; C6-C7-O8-H22 -49°; C2 on C3 equatorial; O8 on C7 axial", "energy_above_the_lowest_kj_per_mol": 1.90}
{"conformer": "4", "shape": "H10-N1-C2-C3 70°; N1-C2-C3-C4 66°; C6-C7-O8-H22 57°; C2 on C3 equatorial; O8 on C7 axial", "energy_above_the_lowest_kj_per_mol": 4.30}
{"conformer": "5", "shape": "H10-N1-C2-C3 -60°; N1-C2-C3-C4 62°; C6-C7-O8-H22 -169°; C2 on C3 equatorial; O8 on C7 axial", "energy_above_the_lowest_kj_per_mol": 6.37}

NC[C@H]1CCC[C@@H](O)N1

{"conformer": "1", "shape": "H10-N1-C2-C3 -76°; N1-C2-C3-C4 177°; C6-C7-O8-H22 70°; C2 on C3 equatorial; O8 on C7 equatorial", "energy_above_the_lowest_kj_per_mol": 0.00}
{"conformer": "2", "shape": "H10-N1-C2-C3 -155°; N1-C2-C3-C4 -176°; C6-C7-O8-H22 69°; C2 on C3 equatorial; O8 on C7 equatorial", "energy_above_the_lowest_kj_per_mol": 3.47}
{"conformer": "3", "shape": "H10-N1-C2-C3 -52°; N1-C2-C3-C4 -180°; C6-C7-O8-H22 66°; C2 on C3 equatorial; O8 on C7 equatorial", "energy_above_the_lowest_kj_per_mol": 5.09}
{"conformer": "4", "shape": "H10-N1-C2-C3 180°; N1-C2-C3-C4 -163°; C6-C7-O8-H22 147°; C2 on C3 axial; O8 on C7 axial; hydrogen bond O8-H···N1 2.16 Å", "energy_above_the_lowest_kj_per_mol": 6.47}
{"conformer": "5", "shape": "H10-N1-C2-C3 55°; N1-C2-C3-C4 64°; C6-C7-O8-H22 67°; C2 on C3 equatorial; O8 on C7 equatorial", "energy_above_the_lowest_kj_per_mol": 7.11}

CC(=O)O[C@H]1CCC[C@@H](CO)N1

{"conformer": "1", "shape": "C1-C2-O4-C5 178°; C2-O4-C5-C6 169°; C8-C9-C10-O11 -65°; C9-C10-O11-H26 -65°; O4 on C5 axial; C10 on C9 axial", "energy_above_the_lowest_kj_per_mol": 0.00}
{"conformer": "2", "shape": "C1-C2-O4-C5 180°; C2-O4-C5-C6 167°; C8-C9-C10-O11 179°; C9-C10-O11-H26 69°; O4 on C5 equatorial; C10 on C9 equatorial", "energy_above_the_lowest_kj_per_mol": 1.98}
{"conformer": "3", "shape": "C1-C2-O4-C5 -180°; C2-O4-C5-C6 83°; C8-C9-C10-O11 62°; C9-C10-O11-H26 41°; O4 on C5 equatorial; C10 on C9 equatorial; hydrogen bond O11-H···N12 2.27 Å", "energy_above_the_lowest_kj_per_mol": 4.41}
{"conformer": "4", "shape": "C1-C2-O4-C5 177°; C2-O4-C5-C6 84°; C8-C9-C10-O11 -178°; C9-C10-O11-H26 -170°; O4 on C5 axial; C10 on C9 axial", "energy_above_the_lowest_kj_per_mol": 4.59}
{"conformer": "5", "shape": "C1-C2-O4-C5 179°; C2-O4-C5-C6 82°; C8-C9-C10-O11 -178°; C9-C10-O11-H26 -171°; O4 on C5 equatorial; C10 on C9 equatorial", "energy_above_the_lowest_kj_per_mol": 6.65}

C/C(=N/c1nccnn1)n1cc(F)cn1

{"conformer": "1", "shape": "C2-N3-C4-N5 -78°; C1-C2-N10-C11 158°", "energy_above_the_lowest_kj_per_mol": 0.00}
{"conformer": "2", "shape": "C2-N3-C4-N5 103°; C1-C2-N10-C11 -7°", "energy_above_the_lowest_kj_per_mol": 1.60}